# Conformers of C=C[C@@H](Cl)OC/C=C/OC(F)(F)F (computed, isolated molecules, atoms numbered as in the SMILES, hydrogens last, from a machine-learned potential, ±0.1 kcal/mol)

conformer: shape | ΔE (kcal/mol)
1: C1-C2-C3-Cl4 111°; C2-C3-O5-C6 175°; C3-O5-C6-C7 -63°; O5-C6-C7-C8 116°; C7-C8-O9-C10 174° | 0.00
2: C1-C2-C3-Cl4 112°; C2-C3-O5-C6 172°; C3-O5-C6-C7 -172°; O5-C6-C7-C8 -117°; C7-C8-O9-C10 174° | 0.97
3: C1-C2-C3-Cl4 112°; C2-C3-O5-C6 172°; C3-O5-C6-C7 -174°; O5-C6-C7-C8 1°; C7-C8-O9-C10 169° | 0.99
4: C1-C2-C3-Cl4 115°; C2-C3-O5-C6 165°; C3-O5-C6-C7 -82°; O5-C6-C7-C8 -9°; C7-C8-O9-C10 -168° | 1.03
5: C1-C2-C3-Cl4 110°; C2-C3-O5-C6 170°; C3-O5-C6-C7 178°; O5-C6-C7-C8 117°; C7-C8-O9-C10 171° | 1.19